Geometry (computed, isolated molecules, Å, at the energy minimum):

22
C7H12O2S
C 0.978 -1.001 -2.261
H 0.058 -2.900 -2.552
H 1.991 0.427 -1.135
C 0.431 0.380 1.171
C 0.017 0.192 -0.266
H -0.579 1.932 3.255
H -0.959 -0.255 -0.388
H 0.707 0.884 3.946
O -2.057 0.003 1.900
C 1.062 -0.123 -1.256
C -0.342 0.950 3.659
S -0.689 -0.280 2.399
H 0.743 2.275 0.077
H -0.994 1.955 0.592
C -0.012 1.561 0.371
O -0.619 -1.637 -3.954
H -0.978 0.724 4.511
H 1.477 0.257 1.423
H -1.034 -1.676 -1.917
C -0.206 -1.845 -2.607
H -0.827 -0.706 -4.053
H 1.833 -1.116 -2.917
SMILES: C[S@@](=O)[C@@H]1C[C@H]1/C=C\CO